Reaction enthalpies from bond strengths (computed, isolated molecules, 298.15 K, bond dissociation enthalpies in kJ/mol, ±2 kJ/mol)

COCCCCCN(C)C + chloromethane (CCl) → methane (C) + COCCC(Cl)CCN(C)C; broken H-C in COCCCCCN(C)C 414.7, C-Cl in chloromethane (CCl) 349.7; formed H-C in methane (C) 438.0, C-Cl in COCCC(Cl)CCN(C)C 359.2; ΔH 764.4 - 797.2 = -32.8 kJ/mol